**Computed conformers (gas phase, atoms numbered as in the SMILES, hydrogens last, from a machine-learned potential, ±0.4 kJ/mol)**

**C=C[C@@H](O)/C=C\C(=O)S(C)(=O)=O**

conformer: shape | energy above the lowest (kJ/mol)
1: C1-C2-C3-O4 -10°; C2-C3-O4-H17 -61°; C2-C3-C5-C6 84°; C5-C6-C7-O8 -13°; C6-C7-S9-C10 175° | 0.00
2: C1-C2-C3-O4 124°; C2-C3-O4-H17 -57°; C2-C3-C5-C6 87°; C5-C6-C7-O8 -5°; C6-C7-S9-C10 179° | 0.73
3: C1-C2-C3-O4 -3°; C2-C3-O4-H17 -168°; C2-C3-C5-C6 92°; C5-C6-C7-O8 -15°; C6-C7-S9-C10 176° | 2.26
4: C1-C2-C3-O4 130°; C2-C3-O4-H17 -165°; C2-C3-C5-C6 137°; C5-C6-C7-O8 -166°; C6-C7-S9-C10 157°; hydrogen bond O4-H···O11 2.06 Å | 3.83

**C#CN1C[C@@H](C#N)CC1=O**

1: differs in other angles | 0.00
2: differs in other angles | 3.05

**CC(=O)NCNC(=O)CN(C)C**

1: C1-C2-N4-C5 173°; C2-N4-C5-N6 -71°; N4-C5-N6-C7 -64°; C5-N6-C7-O8 -9°; N6-C7-C9-N10 -28° | 0.00
2: C1-C2-N4-C5 -173°; C2-N4-C5-N6 75°; N4-C5-N6-C7 67°; C5-N6-C7-O8 7°; N6-C7-C9-N10 -19° | 2.46
3: C1-C2-N4-C5 -174°; C2-N4-C5-N6 76°; N4-C5-N6-C7 66°; C5-N6-C7-O8 6°; N6-C7-C9-N10 -19° | 2.69
4: C1-C2-N4-C5 172°; C2-N4-C5-N6 -75°; N4-C5-N6-C7 -66°; C5-N6-C7-O8 -6°; N6-C7-C9-N10 21° | 3.02
5: C1-C2-N4-C5 -173°; C2-N4-C5-N6 67°; N4-C5-N6-C7 68°; C5-N6-C7-O8 9°; N6-C7-C9-N10 107° | 16.25

**c1ccc(C[C@@H]2CC[C@H](c3ccco3)C2)cc1**

1: C3-C4-C5-C6 -99°; C4-C5-C6-C7 -178°; C8-C9-C10-C11 120° | 0.00
2: C3-C4-C5-C6 76°; C4-C5-C6-C7 180°; C8-C9-C10-C11 123° | 0.21
3: C3-C4-C5-C6 97°; C4-C5-C6-C7 -64°; C8-C9-C10-C11 120° | 0.36
4: C3-C4-C5-C6 79°; C4-C5-C6-C7 -178°; C8-C9-C10-C11 124° | 0.57
5: C3-C4-C5-C6 -80°; C4-C5-C6-C7 -64°; C8-C9-C10-C11 124° | 0.63